## Reaction energies (computed, isolated molecules, 298.15 K, from a machine-learned potential, ±0.7 kcal/mol)

reaction	type	heat of reaction (kcal/mol)
C=Cc1cnc(S(C)(=O)=O)cn1 -> C#Cc1cnc(S(C)(=O)=O)cn1 + hydrogen, [H][H]	reverse of the hydrogenation of the C#C bond to C=C	45.2
C#Cc1ncc(S)nc1[N+](=O)[O-] + water, O -> C#Cc1cnc(S)cn1 + nitric acid, O[N+](=O)[O-]	reverse of the nitration of the aromatic ring with nitric acid	22.3